**Conformers, computed (isolated molecules, atoms numbered as in the SMILES, hydrogens last, machine-learned potential, ±0.1 kcal/mol)**

C[C@H]1CCS[C@H]1NC(=O)c1ccccc1S(C)(=O)=O

conformer: shape, relative energy (kcal/mol)
1: S5-C6-N7-C8 -138°; C6-N7-C8-O9 -7°; N7-C8-C10-C11 -59°; C14-C15-S16-C17 -105°, 0.00
2: S5-C6-N7-C8 -147°; C6-N7-C8-O9 6°; N7-C8-C10-C11 -65°; C14-C15-S16-C17 -104°, 0.62
3: S5-C6-N7-C8 -138°; C6-N7-C8-O9 -6°; N7-C8-C10-C11 -118°; C14-C15-S16-C17 -115°; hydrogen bond N7-H···O18 2.23 Å, 1.41
4: S5-C6-N7-C8 -87°; C6-N7-C8-O9 -5°; N7-C8-C10-C11 136°; C14-C15-S16-C17 122°; hydrogen bond N7-H···O18 1.89 Å, 1.57

F[C@H](CC1CCC1)C1CCC1

1: F1-C2-C3-C4 62°; C2-C3-C4-C5 172°; F1-C2-C8-C9 -49°, 0.00
2: F1-C2-C3-C4 63°; C2-C3-C4-C5 70°; F1-C2-C8-C9 -64°, 0.15
3: F1-C2-C3-C4 172°; C2-C3-C4-C5 -168°; F1-C2-C8-C9 57°, 0.39
4: F1-C2-C3-C4 171°; C2-C3-C4-C5 78°; F1-C2-C8-C9 56°, 0.51
5: F1-C2-C3-C4 167°; C2-C3-C4-C5 -173°; F1-C2-C8-C9 -51°, 1.41

CC(C)c1cc(Br)c(Br)c(Cl)n1

1: C1-C2-C4-C5 -119°, 0.00
2: C1-C2-C4-C5 -62°, 0.96

C#C[C@](N)(O)CC(C)C

1: C2-C3-N4-H11 -173°; C2-C3-O5-H13 39°; C2-C3-C6-C7 -76°; C3-C6-C7-C8 -176°, 0.00
2: C2-C3-N4-H11 164°; C2-C3-O5-H13 73°; C2-C3-C6-C7 52°; C3-C6-C7-C8 -171°, 0.04
3: C2-C3-N4-H11 -174°; C2-C3-O5-H13 49°; C2-C3-C6-C7 48°; C3-C6-C7-C8 -171°, 0.17
4: C2-C3-N4-H11 -170°; C2-C3-O5-H13 45°; C2-C3-C6-C7 -169°; C3-C6-C7-C8 -64°, 0.51
5: C2-C3-N4-H11 -40°; C2-C3-O5-H13 159°; C2-C3-C6-C7 78°; C3-C6-C7-C8 -64°, 0.72

O=N[C@H]([SiH3])CS

1: O1-N2-C3-Si4 107°; N2-C3-C5-S6 -67°; C3-C5-S6-H13 -76°, 0.00
2: O1-N2-C3-Si4 110°; N2-C3-C5-S6 -160°; C3-C5-S6-H13 -69°, 0.08
3: O1-N2-C3-Si4 -96°; N2-C3-C5-S6 -67°; C3-C5-S6-H13 -66°, 0.35
4: O1-N2-C3-Si4 111°; N2-C3-C5-S6 -175°; C3-C5-S6-H13 -177°, 0.61
5: O1-N2-C3-Si4 104°; N2-C3-C5-S6 -74°; C3-C5-S6-H13 172°, 1.02

13
O=N[C@H]([SiH3])CS conformer 1, 0.00 kcal/mol
O -1.7456 0.0582 -1.5856
N -0.5447 0.1233 -1.7097
C 0.1958 0.1904 -0.4313
Si 1.0195 -1.5166 -0.2393
C -0.6347 0.5658 0.7797
S -1.2683 2.2691 0.7383
H 1.0108 0.8953 -0.6168
H 1.8363 -1.8257 -1.4226
H -0.0384 -2.5261 -0.0569
H 1.8663 -1.4486 0.9655
H -0.0677 0.4204 1.6966
H -1.5201 -0.0647 0.8316
H -0.1092 2.8591 1.0504

13
O=N[C@H]([SiH3])CS conformer 2, 0.08 kcal/mol
O 0.9084 -1.7598 -1.6236
N -0.1341 -1.7067 -1.0088
C -0.1615 -0.6836 0.0526
Si -1.3768 0.6345 -0.5870
C 1.2060 -0.1429 0.4445
S 1.2248 0.6442 2.0756
H -0.6611 -1.1664 0.8973
H -0.7728 1.2571 -1.7790
H -2.6649 0.0086 -0.9198
H -1.5616 1.6465 0.4678
H 1.9102 -0.9716 0.5234
H 1.6094 0.5351 -0.3037
H 0.4740 1.7049 1.7608

13
O=N[C@H]([SiH3])CS conformer 3, 0.35 kcal/mol
O -1.5895 -0.1161 2.0540
N -0.6523 -0.5936 1.4592
C -0.2662 0.1506 0.2454
Si -1.1188 -0.7187 -1.2164
C 1.2467 0.1040 0.1035
S 2.1309 1.0021 1.4109
H -0.6485 1.1731 0.3137
H -0.6372 -2.1083 -1.3008
H -2.5761 -0.6835 -1.0148
H -0.7441 0.0176 -2.4375
H 1.5905 -0.9265 0.1906
H 1.5602 0.4780 -0.8689
H 1.7047 2.2213 1.0610

13
O=N[C@H]([SiH3])CS conformer 4, 0.61 kcal/mol
O -1.9030 0.7795 1.4479
N -1.5436 -0.3518 1.2116
C -0.5557 -0.4586 0.1180
Si 1.0858 -0.9686 0.9543
C -0.4571 0.7925 -0.7379
S 0.6753 0.4453 -2.1163
H -0.8815 -1.3297 -0.4589
H 1.9443 -1.6487 -0.0268
H 1.7276 0.2611 1.4525
H 0.7761 -1.8772 2.0700
H -1.4402 1.0620 -1.1192
H -0.0747 1.6219 -0.1492
H 0.6466 1.6723 -2.6461

O=C(CB(O)O)/N=C\C1CC1

1: O1-C2-C3-B4 34°; C2-C3-B4-O5 158°; C3-B4-O5-H14 178°; C3-B4-O6-H15 2°; O1-C2-N7-C8 -76°; hydrogen bond O6-H···O1 1.89 Å, 0.00
2: O1-C2-C3-B4 50°; C2-C3-B4-O5 151°; C3-B4-O5-H14 -2°; C3-B4-O6-H15 1°; O1-C2-N7-C8 -76°; hydrogen bond O6-H···O1 1.96 Å, 2.71
3: O1-C2-C3-B4 -46°; C2-C3-B4-O5 -154°; C3-B4-O5-H14 -178°; C3-B4-O6-H15 -3°; O1-C2-N7-C8 -71°; hydrogen bond O6-H···O1 1.94 Å, 3.74